**Bond lengths and angles (computed, isolated molecules, atoms numbered as in the SMILES, hydrogens last)**

**COc1ccc([C@@H]2CC[C@@H](C(C)C)C2)cc1**

| bond | length (Å) |
| --- | --- |
| C1-O2 | 1.413 |
| O2-C3 | 1.362 |
| C3:C4 | 1.397 |
| C4:C5 | 1.382 |
| C5:C6 | 1.401 |
| C6-C7 | 1.506 |
| C7-C8 | 1.547 |
| C8-C9 | 1.524 |
| C9-C10 | 1.529 |
| C10-C11 | 1.525 |
| C11-C12 | 1.525 |
| C11-C13 | 1.524 |
| C10-C14 | 1.536 |
| C6:C15 | 1.387 |
| C15:C16 | 1.398 |
| C16:C3 | 1.389 |
| C14-C7 | 1.554 |

| angle | value (degrees) |
| --- | --- |
| C1-O2-C3 | 116.8 |
| O2-C3-C4 | 115.6 |
| O2-C3-C16 | 124.7 |
| C4-C3-C16 | 119.6 |
| C3-C4-C5 | 120.1 |
| C4-C5-C6 | 121.4 |
| C5-C6-C7 | 120.8 |
| C5-C6-C15 | 117.6 |
| C7-C6-C15 | 121.7 |
| C6-C7-C8 | 112.9 |
| C6-C7-C14 | 114.2 |
| C8-C7-C14 | 104.5 |
| C7-C8-C9 | 104.9 |
| C8-C9-C10 | 102.9 |

**C#Cc1cccc(C(=O)NCC)c1**

| bond | length (Å) |
| --- | --- |
| C1#C2 | 1.207 |
| C2-C3 | 1.431 |
| C3:C4 | 1.397 |
| C4:C5 | 1.389 |
| C5:C6 | 1.388 |
| C6:C7 | 1.394 |
| C7-C8 | 1.498 |
| C8=O9 | 1.221 |
| C8-N10 | 1.358 |
| N10-C11 | 1.452 |
| C11-C12 | 1.520 |
| C7:C13 | 1.391 |
| C13:C3 | 1.398 |

| angle | value (degrees) |
| --- | --- |
| C1-C2-C3 | 179.8 |
| C2-C3-C4 | 120.4 |
| C2-C3-C13 | 120.1 |
| C4-C3-C13 | 119.4 |
| C3-C4-C5 | 120.0 |
| C4-C5-C6 | 120.3 |
| C5-C6-C7 | 120.1 |
| C6-C7-C8 | 117.4 |
| C6-C7-C13 | 119.7 |
| C8-C7-C13 | 122.8 |
| C7-C8-O9 | 121.5 |
| C7-C8-N10 | 116.1 |
| O9-C8-N10 | 122.5 |
| C8-N10-C11 | 120.6 |

**CC(C)O[C@@H]1S[C@@H](CC(=O)n2cncn2)N(C=O)[C@@H]2CCC[C@@]12C**

| bond | length (Å) |
| --- | --- |
| C1-C2 | 1.517 |
| C2-C3 | 1.511 |
| C2-O4 | 1.437 |
| O4-C5 | 1.392 |
| C5-S6 | 1.849 |
| S6-C7 | 1.815 |
| C7-C8 | 1.541 |
| C8-C9 | 1.502 |
| C9=O10 | 1.205 |
| C9-N11 | 1.408 |
| N11:C12 | 1.360 |
| C12:N13 | 1.307 |
| N13:C14 | 1.371 |
| C14:N15 | 1.311 |
| C7-N16 | 1.453 |
| N16-C17 | 1.361 |
| C17=O18 | 1.217 |
| N16-C19 | 1.451 |
| C19-C20 | 1.524 |
| C20-C21 | 1.546 |
| C21-C22 | 1.549 |
| C22-C23 | 1.534 |
| C23-C24 | 1.526 |
| C23-C5 | 1.517 |
| N15:N11 | 1.363 |
| C23-C19 | 1.540 |

| angle | value (degrees) |
| --- | --- |
| C1-C2-C3 | 112.3 |
| C1-C2-O4 | 110.0 |
| C3-C2-O4 | 106.4 |
| C2-O4-C5 | 114.4 |
| O4-C5-S6 | 107.8 |
| O4-C5-C23 | 110.7 |
| S6-C5-C23 | 110.5 |
| C5-S6-C7 | 99.5 |
| S6-C7-C8 | 111.7 |
| S6-C7-N16 | 112.2 |
| C8-C7-N16 | 112.2 |
| C7-C8-C9 | 109.7 |
| C8-C9-O10 | 124.6 |
| C8-C9-N11 | 115.5 |

**CC(C)O[C@@H]1S[C@@H](CC(=O)n2cncn2)N(C=O)[C@@H]2CCC[C@]12C**

| bond | length (Å) |
| --- | --- |
| C1-C2 | 1.517 |
| C2-C3 | 1.512 |
| C2-O4 | 1.433 |
| O4-C5 | 1.400 |
| C5-S6 | 1.838 |
| S6-C7 | 1.823 |
| C7-C8 | 1.523 |
| C8-C9 | 1.509 |
| C9=O10 | 1.202 |
| C9-N11 | 1.413 |
| N11:C12 | 1.362 |
| C12:N13 | 1.307 |
| N13:C14 | 1.371 |
| C14:N15 | 1.312 |
| C7-N16 | 1.446 |
| N16-C17 | 1.368 |
| C17=O18 | 1.215 |
| N16-C19 | 1.458 |
| C19-C20 | 1.529 |
| C20-C21 | 1.541 |
| C21-C22 | 1.545 |
| C22-C23 | 1.539 |
| C23-C24 | 1.524 |
| C23-C5 | 1.537 |
| N15:N11 | 1.364 |
| C23-C19 | 1.545 |

| angle | value (degrees) |
| --- | --- |
| C1-C2-C3 | 112.4 |
| C1-C2-O4 | 110.0 |
| C3-C2-O4 | 106.4 |
| C2-O4-C5 | 114.7 |
| O4-C5-S6 | 110.7 |
| O4-C5-C23 | 109.9 |
| S6-C5-C23 | 112.4 |
| C5-S6-C7 | 94.1 |
| S6-C7-C8 | 109.0 |
| S6-C7-N16 | 111.4 |
| C8-C7-N16 | 115.1 |
| C7-C8-C9 | 109.5 |
| C8-C9-O10 | 124.1 |
| C8-C9-N11 | 116.6 |

**CC(C)O[C@@H]1S[C@@H](CC(=O)n2cncn2)N(C=O)[C@H]2CCC[C@@]12C**

| bond | length (Å) |
| --- | --- |
| C1-C2 | 1.517 |
| C2-C3 | 1.511 |
| C2-O4 | 1.436 |
| O4-C5 | 1.396 |
| C5-S6 | 1.840 |
| S6-C7 | 1.818 |
| C7-C8 | 1.537 |
| C8-C9 | 1.503 |
| C9=O10 | 1.202 |
| C9-N11 | 1.417 |
| N11:C12 | 1.359 |
| C12:N13 | 1.309 |
| N13:C14 | 1.369 |
| C14:N15 | 1.313 |
| C7-N16 | 1.441 |
| N16-C17 | 1.367 |
| C17=O18 | 1.212 |
| N16-C19 | 1.459 |
| C19-C20 | 1.550 |
| C20-C21 | 1.538 |
| C21-C22 | 1.531 |
| C22-C23 | 1.537 |
| C23-C24 | 1.522 |
| C23-C5 | 1.529 |
| N15:N11 | 1.364 |
| C23-C19 | 1.550 |

| angle | value (degrees) |
| --- | --- |
| C1-C2-C3 | 112.4 |
| C1-C2-O4 | 110.0 |
| C3-C2-O4 | 106.5 |
| C2-O4-C5 | 114.2 |
| O4-C5-S6 | 107.7 |
| O4-C5-C23 | 109.6 |
| S6-C5-C23 | 111.7 |
| C5-S6-C7 | 96.1 |
| S6-C7-C8 | 111.8 |
| S6-C7-N16 | 111.7 |
| C8-C7-N16 | 113.1 |
| C7-C8-C9 | 108.8 |
| C8-C9-O10 | 124.5 |
| C8-C9-N11 | 116.3 |

**CC(C)O[C@@H]1S[C@@H](CC(=O)n2cncn2)N(C=O)[C@H]2CCC[C@]12C**

| bond | length (Å) |
| --- | --- |
| C1-C2 | 1.517 |
| C2-C3 | 1.511 |
| C2-O4 | 1.435 |
| O4-C5 | 1.397 |
| C5-S6 | 1.844 |
| S6-C7 | 1.826 |
| C7-C8 | 1.519 |
| C8-C9 | 1.505 |
| C9=O10 | 1.204 |
| C9-N11 | 1.414 |
| N11:C12 | 1.360 |
| C12:N13 | 1.307 |
| N13:C14 | 1.372 |
| C14:N15 | 1.312 |
| C7-N16 | 1.455 |
| N16-C17 | 1.364 |
| C17=O18 | 1.215 |
| N16-C19 | 1.461 |
| C19-C20 | 1.524 |
| C20-C21 | 1.547 |
| C21-C22 | 1.551 |
| C22-C23 | 1.535 |
| C23-C24 | 1.527 |
| C23-C5 | 1.532 |
| N15:N11 | 1.362 |
| C23-C19 | 1.544 |

| angle | value (degrees) |
| --- | --- |
| C1-C2-C3 | 112.7 |
| C1-C2-O4 | 109.7 |
| C3-C2-O4 | 106.6 |
| C2-O4-C5 | 114.8 |
| O4-C5-S6 | 111.2 |
| O4-C5-C23 | 108.9 |
| S6-C5-C23 | 110.4 |
| C5-S6-C7 | 94.8 |
| S6-C7-C8 | 110.0 |
| S6-C7-N16 | 111.4 |
| C8-C7-N16 | 115.5 |
| C7-C8-C9 | 110.0 |
| C8-C9-O10 | 126.4 |
| C8-C9-N11 | 114.9 |